# Conformers, calculated (isolated molecules, atoms numbered as in the SMILES, hydrogens last, ±0.4 kJ/mol)

## NS(=O)(=O)c1ccc2onnc2c1

conformer: shape, ΔE (kJ/mol)
- 1: H14-N1-S2-O3 -139°; N1-S2-C5-C6 77°, 0.0
- 2: H14-N1-S2-O3 -180°; N1-S2-C5-C6 85°, 1.5

## NS(=O)(=O)c1ccc[nH]1

- 1: H10-N1-S2-O3 179°; N1-S2-C5-C6 81°, 0.0
- 2: H10-N1-S2-O3 15°; N1-S2-C5-C6 90°, 1.1

## NS(=O)(=O)c1cccc(Br)c1Sc1ccnnc1

- 1: H19-N1-S2-O3 9°; N1-S2-C5-C6 -121°; C9-C11-S12-C13 69°; C11-S12-C13-C14 22°, 0.0
- 2: H19-N1-S2-O3 -10°; N1-S2-C5-C6 119°; C9-C11-S12-C13 -67°; C11-S12-C13-C14 154°, 0.4
- 3: H19-N1-S2-O3 12°; N1-S2-C5-C6 -122°; C9-C11-S12-C13 -74°; C11-S12-C13-C14 152°, 2.4

## NS(=O)(=O)c1cccc(C(=O)Nc2cn[nH]c2)c1

- 1: H19-N1-S2-O3 130°; N1-S2-C5-C6 87°; C8-C9-C10-O11 -23°; C9-C10-N12-C13 -179°; C10-N12-C13-C14 178°, 0.0
- 2: H19-N1-S2-O3 128°; N1-S2-C5-C6 80°; C8-C9-C10-O11 3°; C9-C10-N12-C13 180°; C10-N12-C13-C14 -179°, 1.7
- 3: H19-N1-S2-O3 134°; N1-S2-C5-C6 103°; C8-C9-C10-O11 -154°; C9-C10-N12-C13 179°; C10-N12-C13-C14 -179°, 3.7
- 4: H19-N1-S2-O3 -3°; N1-S2-C5-C6 92°; C8-C9-C10-O11 -155°; C9-C10-N12-C13 180°; C10-N12-C13-C14 -180°, 3.7
- 5: H19-N1-S2-O3 -133°; N1-S2-C5-C6 85°; C8-C9-C10-O11 -25°; C9-C10-N12-C13 -179°; C10-N12-C13-C14 -8°, 8.3